Bonds broken and formed (computed, isolated molecules, 298.15 K, bond dissociation enthalpies in kJ/mol, ±2 kJ/mol)

CC(=O)Oc1nc(Cl)co1 + chloromethane, CCl -> methane, C + CC(=O)Oc1nc(Cl)c(Cl)o1; broken H-C in CC(=O)Oc1nc(Cl)co1 516, C-Cl in chloromethane, CCl 350; formed H-C in methane, C 438, C-Cl in CC(=O)Oc1nc(Cl)c(Cl)o1 429; ΔH 866 - 867 = -1 kJ/mol